## Heats of reaction, computed (gas phase, 298.15 K, from a machine-learned potential, ±4 kJ/mol)

reaction: reaction enthalpy (kJ/mol) | Gibbs energy of reaction (kJ/mol)
Fc1ccc(C#CCOc2ccccc2)cc1 + methane, C -> C#CCOc1ccccc1 + Cc1ccc(F)cc1: 35.6 | 22.2
Fc1ccc(C#CCOc2ccccc2)cc1 + methane, C -> (4-fluorophenyl)acetylene, C#Cc1ccc(F)cc1 + CCOc1ccccc1: 12.1 | 2.6
Fc1ccc(C#CCOc2ccccc2)cc1 + chlorine, ClCl -> Fc1ccc(C#CCOc2cccc(Cl)c2)cc1 + hydrogen chloride, Cl: -124.6 | -121.0
Fc1ccc(C#CCOc2ccccc2)cc1 + chlorine, ClCl -> Fc1ccc(C#CC(Cl)Oc2ccccc2)cc1 + hydrogen chloride, Cl: -117.2 | -114.6
Fc1ccc(C#CCOc2ccccc2)cc1 + chlorine, ClCl -> Fc1ccc(C#CCOc2ccccc2Cl)cc1 + hydrogen chloride, Cl: -115.3 | -111.9
Fc1ccc(C#CCOc2ccccc2)cc1 + nitric acid, O[N+](=O)[O-] -> O=[N+]([O-])c1cccc(OCC#Cc2ccc(F)cc2)c1 + water, O: -129.2 | -121.4
Fc1ccc(C#CCOc2ccccc2)cc1 + nitric acid, O[N+](=O)[O-] -> O=[N+]([O-])c1cc(C#CCOc2ccccc2)ccc1F + water, O: -93.6 | -86.6
Fc1ccc(C#CCOc2ccccc2)cc1 + hydrogen, [H][H] -> Fc1ccc(C=CCOc2ccccc2)cc1: -172.7 | -135.4